# Computed tautomeric equilibria (isolated molecules, 298.15 K, ±0.5 kcal/mol)

tautomer A,tautomer B,ΔH (A to B) (kcal/mol),ΔG (A to B) (kcal/mol),B at equilibrium (%)
CS(=O)(=O)c1nc(=N)cc[nH]1,CS(=O)(=O)c1nccc(N)n1,-15.2,-15.3,>99
CS(=O)(=O)c1nccc(=N)[nH]1,CS(=O)(=O)c1nccc(N)n1,-12.3,-12.6,>99